Reaction energies, computed (gas phase, 298.15 K, from a machine-learned potential, ±3 kJ/mol)

reaction	type	reaction enthalpy (kJ/mol)
O=C(CCl)OCC1CC1 + C (methane) → CCCl (chloroethane) + O=COCC1CC1	exchange of groups with methane	17.2
CN(C)c1ccc(OS(=O)(=O)O)cc1 + O[N+](=O)[O-] (nitric acid) → CN(C)c1ccc(OS(=O)(=O)O)cc1[N+](=O)[O-] + O (water)	nitration of the aromatic ring with nitric acid	-92.5
C=CCC(O)CN(C)C + ClCl (chlorine) → C=CCC(O)(Cl)CN(C)C + Cl (hydrogen chloride)	chlorination of a saturated carbon	-142.4
COC1COCO1 + ClCl (chlorine) → ClCOC1COCO1 + Cl (hydrogen chloride)	chlorination of a saturated carbon	-131.6
CC#CC(O)CC(C)=O + [H][H] (hydrogen) → CC#CC(O)CC(C)O	hydrogenation of the C=O bond	-59.8
C#Cc1cc(N)cc(C(N)=O)n1 + O (water) → C#Cc1cc(N)cc(C(=O)O)n1 + N (ammonia)	hydrolysis of the C(=O)-N bond	14.1
CC(=O)C(O)C(=O)OCN + C#N (hydrogen cyanide) → CC(O)(C#N)C(O)C(=O)OCN	addition of hydrogen cyanide to the carbonyl group	-50.6
OB(O)C=C(c1ccc(F)cc1)C1CC1 + [H][H] (hydrogen) → CC(C)C(=CB(O)O)c1ccc(F)cc1	opening of the three-membered ring with hydrogen	-149.8